Computed bond dissociation enthalpy by substituent (gas phase, 298.15 K, from a machine-learned potential, ±2 kJ/mol):

| substituent | molecule | product | bond dissociation enthalpy (kJ/mol) |
| --- | --- | --- | --- |
| methylsulfonyl | CS(=O)(=O)CC(=S)OCC1CC1 | CS(=O)(=O)CC(=S)O[CH]C1CC1 + [H] | 397 |
| formyl | O=CCC(=S)OCC1CC1 | O=CCC(=S)O[CH]C1CC1 + [H] | 404 |
| tert-butyl | CC(C)(C)CC(=S)OCC1CC1 | CC(C)(C)CC(=S)O[CH]C1CC1 + [H] | 399 |
| H | CC(=S)OCC1CC1 | CC(=S)O[CH]C1CC1 + [H] | 401 |
| methoxymethyl | COCCC(=S)OCC1CC1 | COCCC(=S)O[CH]C1CC1 + [H] | 402 |
| carboxymethyl | O=C(O)CCC(=S)OCC1CC1 | O=C(O)CCC(=S)O[CH]C1CC1 + [H] | 402 |
| oxiranyl | S=C(CC1CO1)OCC1CC1 | S=C(CC1CO1)O[CH]C1CC1 + [H] | 402 |

| substituent | molecule | product | bond dissociation enthalpy (kJ/mol) |
| --- | --- | --- | --- |
| H | CC(=O)NCOC(=O)c1ccccc1 | CC(=O)NCOC(=O)c1c[c]ccc1 + [H] | 473 |
| methyl | CC(=O)NCOC(=O)c1cccc(C)c1 | CC(=O)NCOC(=O)c1c[c]cc(C)c1 + [H] | 472 |
| aminomethyl | CC(=O)NCOC(=O)c1cccc(CN)c1 | CC(=O)NCOC(=O)c1c[c]cc(CN)c1 + [H] | 472 |
| methoxycarbonyl | COC(=O)c1cccc(C(=O)OCNC(C)=O)c1 | COC(=O)c1c[c]cc(C(=O)OCNC(C)=O)c1 + [H] | 474 |
| chloro | CC(=O)NCOC(=O)c1cccc(Cl)c1 | CC(=O)NCOC(=O)c1c[c]cc(Cl)c1 + [H] | 474 |
| hydroxymethyl | CC(=O)NCOC(=O)c1cccc(CO)c1 | CC(=O)NCOC(=O)c1c[c]cc(CO)c1 + [H] | 472 |
| carboxy | CC(=O)NCOC(=O)c1cccc(C(=O)O)c1 | CC(=O)NCOC(=O)c1c[c]cc(C(=O)O)c1 + [H] | 474 |
| acetamido | CC(=O)NCOC(=O)c1cccc(NC(C)=O)c1 | CC(=O)NCOC(=O)c1c[c]cc(NC(C)=O)c1 + [H] | 472 |
| trifluoromethyl | CC(=O)NCOC(=O)c1cccc(C(F)(F)F)c1 | CC(=O)NCOC(=O)c1c[c]cc(C(F)(F)F)c1 + [H] | 476 |
| amino | CC(=O)NCOC(=O)c1cccc(N)c1 | CC(=O)NCOC(=O)c1c[c]cc(N)c1 + [H] | 472 |
| hydroxy | CC(=O)NCOC(=O)c1cccc(O)c1 | CC(=O)NCOC(=O)c1c[c]cc(O)c1 + [H] | 473 |
| methoxy | COc1cccc(C(=O)OCNC(C)=O)c1 | COc1c[c]cc(C(=O)OCNC(C)=O)c1 + [H] | 473 |

| substituent | molecule | product | bond dissociation enthalpy (kJ/mol) |
| --- | --- | --- | --- |
| mercapto | CC(=O)OC(C)(C)CS | CC(=O)OC(C)(C)[CH]S + [H] | 395 |
| nitro | CC(=O)OC(C)(C)C[N+](=O)[O-] | CC(=O)OC(C)(C)[CH][N+](=O)[O-] + [H] | 413 |
| amino | CC(=O)OC(C)(C)CN | CC(=O)OC(C)(C)[CH]N + [H] | 378 |
| benzyl | CC(=O)OC(C)(C)CCc1ccccc1 | CC(=O)OC(C)(C)[CH]Cc1ccccc1 + [H] | 414 |
| methylthio | CSCC(C)(C)OC(C)=O | CS[CH]C(C)(C)OC(C)=O + [H] | 385 |
| tert-butyl | CC(=O)OC(C)(C)CC(C)(C)C | CC(=O)OC(C)(C)[CH]C(C)(C)C + [H] | 408 |
| H | CC(=O)OC(C)(C)C | [CH2]C(C)(C)OC(C)=O + [H] | 429 |
| fluoro | CC(=O)OC(C)(C)CF | CC(=O)OC(C)(C)[CH]F + [H] | 416 |
| acetoxy | CC(=O)OCC(C)(C)OC(C)=O | CC(=O)O[CH]C(C)(C)OC(C)=O + [H] | 411 |
| methylsulfonyl | CC(=O)OC(C)(C)CS(C)(=O)=O | CC(=O)OC(C)(C)[CH]S(C)(=O)=O + [H] | 416 |
| isopropyl | CC(=O)OC(C)(C)CC(C)C | CC(=O)OC(C)(C)[CH]C(C)C + [H] | 412 |
| ethyl | CCCC(C)(C)OC(C)=O | CC[CH]C(C)(C)OC(C)=O + [H] | 414 |